Conformers, computed (gas phase, atoms numbered as in the SMILES, hydrogens last, from a machine-learned potential, ±0.1 kcal/mol)

**C=C(C)CC(=O)OCc1cccs1**

| conformer | shape | energy above the lowest (kcal/mol) |
| --- | --- | --- |
| 1 | C1-C2-C4-C5 -126°; C2-C4-C5-O6 -105°; C4-C5-O7-C8 -171°; C5-O7-C8-C9 80°; O7-C8-C9-C10 -94° | 0.00 |
| 2 | C1-C2-C4-C5 123°; C2-C4-C5-O6 -78°; C4-C5-O7-C8 -171°; C5-O7-C8-C9 81°; O7-C8-C9-C10 -94° | 0.06 |
| 3 | C1-C2-C4-C5 -107°; C2-C4-C5-O6 -86°; C4-C5-O7-C8 -171°; C5-O7-C8-C9 81°; O7-C8-C9-C10 -97° | 0.26 |
| 4 | C1-C2-C4-C5 115°; C2-C4-C5-O6 -5°; C4-C5-O7-C8 -178°; C5-O7-C8-C9 82°; O7-C8-C9-C10 -96° | 0.39 |
| 5 | C1-C2-C4-C5 -116°; C2-C4-C5-O6 14°; C4-C5-O7-C8 -175°; C5-O7-C8-C9 83°; O7-C8-C9-C10 -91° | 0.45 |

**NCOC(=O)NCCl**

| conformer | shape | energy above the lowest (kcal/mol) |
| --- | --- | --- |
| 1 | H9-N1-C2-O3 60°; N1-C2-O3-C4 72°; C2-O3-C4-O5 -2°; O3-C4-N6-C7 -18°; C4-N6-C7-Cl8 -77° | 0.00 |
| 2 | H9-N1-C2-O3 -61°; N1-C2-O3-C4 -176°; C2-O3-C4-O5 1°; O3-C4-N6-C7 -165°; C4-N6-C7-Cl8 84° | 0.83 |
| 3 | H9-N1-C2-O3 -62°; N1-C2-O3-C4 -179°; C2-O3-C4-O5 -2°; O3-C4-N6-C7 -17°; C4-N6-C7-Cl8 -76° | 1.74 |
| 4 | H9-N1-C2-O3 115°; N1-C2-O3-C4 179°; C2-O3-C4-O5 -1°; O3-C4-N6-C7 166°; C4-N6-C7-Cl8 -83° | 4.03 |

**C=CCNC(=O)[C@H](N)CC(=O)O**

| conformer | shape | energy above the lowest (kcal/mol) |
| --- | --- | --- |
| 1 | C1-C2-C3-N4 -123°; C2-C3-N4-C5 -101°; C3-N4-C5-O6 -7°; N4-C5-C7-N8 -22°; C5-C7-N8-H20 -79°; hydrogen bond N4-H···N8 2.16 Å; hydrogen bond N8-H···O11 2.25 Å | 0.00 |
| 2 | C1-C2-C3-N4 122°; C2-C3-N4-C5 121°; C3-N4-C5-O6 -1°; N4-C5-C7-N8 -22°; C5-C7-N8-H20 -79°; hydrogen bond N8-H···O11 2.24 Å | 0.28 |
| 3 | C1-C2-C3-N4 4°; C2-C3-N4-C5 -113°; C3-N4-C5-O6 0°; N4-C5-C7-N8 -21°; C5-C7-N8-H20 -79° | 0.67 |
| 4 | C1-C2-C3-N4 121°; C2-C3-N4-C5 117°; C3-N4-C5-O6 3°; N4-C5-C7-N8 -19°; C5-C7-N8-H20 -83°; hydrogen bond O12-H···O6 1.68 Å | 1.16 |
| 5 | C1-C2-C3-N4 -3°; C2-C3-N4-C5 129°; C3-N4-C5-O6 1°; N4-C5-C7-N8 -149°; C5-C7-N8-H20 74°; hydrogen bond N4-H···O11 2.28 Å | 1.77 |

**O=C(CB(O)O)SCC1CCC1**

| conformer | shape | energy above the lowest (kcal/mol) |
| --- | --- | --- |
| 1 | O1-C2-C3-B4 -44°; C2-C3-B4-O5 -155°; C3-B4-O5-H15 -177°; C3-B4-O6-H16 -2°; O1-C2-S7-C8 -1°; hydrogen bond O6-H···O1 1.96 Å | 0.00 |
| 2 | O1-C2-C3-B4 43°; C2-C3-B4-O5 -26°; C3-B4-O5-H15 2°; C3-B4-O6-H16 177°; O1-C2-S7-C8 0°; hydrogen bond O5-H···O1 1.95 Å | 1.11 |
| 3 | O1-C2-C3-B4 -40°; C2-C3-B4-O5 -157°; C3-B4-O5-H15 -177°; C3-B4-O6-H16 -3°; O1-C2-S7-C8 -1°; hydrogen bond O6-H···O1 1.94 Å | 1.66 |

**C=CO[C@H]([SiH3])/C=C\N(C)C**

| conformer | shape | energy above the lowest (kcal/mol) |
| --- | --- | --- |
| 1 | C1-C2-O3-C4 -1°; C2-O3-C4-Si5 -165°; O3-C4-C6-C7 -152°; C6-C7-N8-C9 11° | 0.00 |
| 2 | C1-C2-O3-C4 0°; C2-O3-C4-Si5 -159°; O3-C4-C6-C7 89°; C6-C7-N8-C9 -89° | 0.02 |
| 3 | C1-C2-O3-C4 -177°; C2-O3-C4-Si5 -170°; O3-C4-C6-C7 -128°; C6-C7-N8-C9 -72° | 1.06 |
| 4 | C1-C2-O3-C4 1°; C2-O3-C4-Si5 -84°; O3-C4-C6-C7 -146°; C6-C7-N8-C9 153° | 1.17 |
| 5 | C1-C2-O3-C4 171°; C2-O3-C4-Si5 -171°; O3-C4-C6-C7 -141°; C6-C7-N8-C9 8° | 1.20 |

**COC[C@@H]1CC[C@@H](C(C)=O)CC1**

| conformer | shape | energy above the lowest (kcal/mol) |
| --- | --- | --- |
| 1 | C1-O2-C3-C4 -179°; O2-C3-C4-C5 -62°; C6-C7-C8-C9 -85°; C3 on C4 equatorial; C8 on C7 equatorial | 0.00 |
| 2 | C1-O2-C3-C4 -180°; O2-C3-C4-C5 -61°; C6-C7-C8-C9 -66°; C3 on C4 equatorial; C8 on C7 equatorial | 0.13 |
| 3 | C1-O2-C3-C4 180°; O2-C3-C4-C5 62°; C6-C7-C8-C9 -152°; C3 on C4 equatorial; C8 on C7 equatorial | 0.17 |
| 4 | C1-O2-C3-C4 179°; O2-C3-C4-C5 -62°; C6-C7-C8-C9 -152°; C3 on C4 equatorial; C8 on C7 equatorial | 0.19 |
| 5 | C1-O2-C3-C4 -179°; O2-C3-C4-C5 -175°; C6-C7-C8-C9 80°; C3 on C4 equatorial; C8 on C7 equatorial | 0.74 |